## Computed bond dissociation enthalpies (gas phase, 298.15 K, ±0.5 kcal/mol)

### NCc1ccc(O)nc1

bond	radicals formed	bond dissociation enthalpy (kcal/mol)
C-N	[NH2] + [CH2]c1ccc(O)nc1	73.1
C-H	N[CH]c1ccc(O)nc1 + [H]	81.2
O-H	NCc1ccc([O])nc1 + [H]	95.0
C-C	[CH2]N + Oc1cc[c]cn1	96.8
N-H	[NH]Cc1ccc(O)nc1 + [H]	100.5
C-H	NCc1[c]nc(O)cc1 + [H]	108.2
C-H	NCc1[c]cc(O)nc1 + [H]	112.1
C-O	NCc1cc[c]nc1 + [OH]	114.4
C-H	NCc1c[c]c(O)nc1 + [H]	114.6

### NCc1ccc(S)cn1

bond	radicals formed	bond dissociation enthalpy (kcal/mol)
C-N	[NH2] + [CH2]c1ccc(S)cn1	73.8
S-H	NCc1ccc([S])cn1 + [H]	79.8
C-H	N[CH]c1ccc(S)cn1 + [H]	80.1
C-S	NCc1cc[c]cn1 + [SH]	87.9
C-C	[CH2]N + Sc1cc[c]nc1	92.8
N-H	[NH]Cc1ccc(S)cn1 + [H]	100.0
C-H	NCc1ccc(S)[c]n1 + [H]	106.7
C-H	NCc1c[c]c(S)cn1 + [H]	112.3
C-H	NCc1[c]cc(S)cn1 + [H]	112.9

### NCc1ccc([N+](=O)[O-])cn1

bond	radicals formed	bond dissociation enthalpy (kcal/mol)
C-N	NCc1cc[c]cn1 + O=[N+][O-]	72.8
C-H	N[CH]c1ccc([N+](=O)[O-])cn1 + [H]	73.4
C-N	[NH2] + [CH2]c1ccc([N+](=O)[O-])cn1	74.6
C-C	[CH2]N + O=[N+]([O-])c1cc[c]nc1	94.0
N-H	[NH]Cc1ccc([N+](=O)[O-])cn1 + [H]	99.7
C-H	NCc1ccc([N+](=O)[O-])[c]n1 + [H]	109.0
C-H	NCc1[c]cc([N+](=O)[O-])cn1 + [H]	113.9
C-H	NCc1c[c]c([N+](=O)[O-])cn1 + [H]	114.8

### Nc1ccc(-c2ccccc2)cn1

bond	radicals formed	bond dissociation enthalpy (kcal/mol)
N-H	[NH]c1ccc(-c2ccccc2)cn1 + [H]	93.6
C-N	[NH2] + [c]1ccc(-c2ccccc2)cn1	105.3
C-H	Nc1ccc(-c2ccccc2)[c]n1 + [H]	106.9
C-H	Nc1c[c]c(-c2ccccc2)cn1 + [H]	112.1
C-H	Nc1ccc(-c2[c]cccc2)cn1 + [H]	112.4
C-H	Nc1ccc(-c2c[c]ccc2)cn1 + [H]	112.6
C-H	Nc1[c]cc(-c2ccccc2)cn1 + [H]	112.8
C-H	Nc1ccc(-c2cc[c]cc2)cn1 + [H]	113.0
C-C	Nc1cc[c]cn1 + [c]1ccccc1	119.6